Calculated positions (bohr), relaxed molecules. Atoms in no particular order

atom x y z
H1 1.194 2.110 -3.490
C2 0.995 0.064 -3.599
H3 4.807 -1.284 -0.371
N4 -3.405 -1.335 1.204
H5 2.254 -4.699 -2.265
H6 -1.066 -4.540 -2.387
C7 -2.187 3.395 3.459
H8 3.028 -1.369 2.459
H9 -0.661 -0.366 -4.746
C10 -1.675 2.762 0.733
H11 0.048 3.734 0.177
F12 -0.154 2.733 4.897
C13 -1.535 -0.076 0.359
F14 -2.475 5.937 3.721
H15 0.500 -4.956 0.548
C16 0.781 -1.144 -0.975
H17 3.415 1.497 0.815
H18 -3.843 2.455 4.222
C19 3.144 -0.527 0.583
H20 -3.180 -3.217 0.887
C21 0.586 -4.004 -1.277
H22 -3.228 3.509 -0.393
H23 2.660 -0.675 -4.564

Bonds of each atom but hydrogen, with their lengths:
C2: H1 2.059, H9 2.060, C16 2.897, H23 2.061
N4: C13 2.407, H20 1.922
C7: C10 2.845, F12 2.577, F14 2.572, H18 2.051
C10: C7 2.845, H11 2.055, C13 2.866, H22 2.059
F12: C7 2.577
C13: N4 2.407, C10 2.866, C16 2.878
F14: C7 2.572
C16: C2 2.897, C13 2.878, C19 2.897, C21 2.883
C19: H3 2.061, H8 2.060, C16 2.897, H17 2.055
C21: H5 2.059, H6 2.061, H15 2.060, C16 2.883

Double bond: N4=C13

SMILES: CC(C)(C)C(=N)CC(F)F

Atoms in the order of the SMILES: C21, C16, C19, C2, C13, N4, C10, C7, F12, F14

---

atom x y z
H1 -5.992 0.317 -4.198
Cl2 -8.510 4.548 -2.088
C3 5.329 -2.324 -0.737
H4 0.005 -2.860 7.170
H5 -1.061 3.456 3.088
C6 -5.724 3.065 -1.238
C7 2.925 -1.035 -1.001
C8 1.183 -0.546 0.803
C9 -4.362 3.958 0.819
C10 -2.130 2.756 1.494
C11 -1.241 0.675 0.130
H12 6.347 -1.933 -4.580
H13 8.645 -3.607 -2.552
C14 -4.892 0.996 -2.619
H15 5.870 -3.010 1.104
C16 6.857 -2.642 -2.733
C17 -2.656 -0.187 -1.924
O18 3.646 -1.538 4.471
S19 -1.259 -2.087 5.121
H20 2.467 -0.420 -2.904
H21 -2.015 -1.822 -2.968
C22 1.605 -1.331 3.477
H23 -5.039 5.573 1.865

Bonds of each atom but hydrogen, with their lengths:
Cl2: C6 3.269
C3: C7 2.741, H15 2.038, C16 2.534
C6: Cl2 3.269, C9 2.624, C14 2.623
C7: C3 2.741, C8 2.555, H20 2.052
C8: C7 2.555, C11 2.796, C22 2.819
C9: C6 2.624, C10 2.623, H23 2.040
C10: H5 2.043, C9 2.623, C11 2.642
C11: C8 2.796, C10 2.642, C17 2.639
C14: H1 2.041, C6 2.623, C17 2.623
C16: C3 2.534, H12 2.043, H13 2.040
C17: C11 2.639, C14 2.623, H21 2.043
O18: C22 2.280
S19: H4 2.529, C22 3.388
C22: C8 2.819, O18 2.280, S19 3.388

Double bonds: C3=C16, C7=C8, O18=C22
Aromatic bonds: C6:C9, C6:C14, C9:C10, C10:C11, C11:C17, C14:C17

SMILES: C=C/C=C(\C(=O)S)c1ccc(Cl)cc1

Atoms in the order of the SMILES: C16, C3, C7, C8, C22, O18, S19, C11, C17, C14, C6, Cl2, C9, C10

---

atom x y z
H1 0.877 -1.529 4.638
H2 3.805 -1.996 3.035
O3 2.933 0.910 -1.138
H4 -2.832 -2.404 -2.970
C5 -1.294 3.948 0.586
Br6 -3.075 5.277 -2.370
O7 0.581 -2.835 0.955
H8 1.978 -4.645 4.033
P9 0.534 -0.403 -0.754
H10 -1.431 0.105 -4.713
H11 0.148 -2.848 -4.470
H12 -2.239 4.762 2.205
C13 1.905 -2.726 3.321
O14 -1.484 1.327 0.746
H15 0.651 4.558 0.386
C16 -1.059 -1.505 -3.491

Bonds of each atom but hydrogen, with their lengths:
O3: P9 2.762
C5: Br6 3.698, H12 2.044, O14 2.633, H15 2.048
Br6: C5 3.698
O7: P9 2.973, C13 2.713
P9: O3 2.762, O7 2.973, O14 3.052, C16 3.353
C13: H1 2.055, H2 2.055, O7 2.713, H8 2.048
O14: C5 2.633, P9 3.052
C16: H4 2.055, P9 3.353, H10 2.055, H11 2.054

Double bond: O3=P9

SMILES: CO[P@](C)(=O)OCBr

Atoms in the order of the SMILES: C13, O7, P9, C16, O3, O14, C5, Br6

---

atom x y z
O1 -0.870 -0.951 0.246
F2 1.585 0.060 3.513
C3 -0.743 0.120 2.558
F4 -1.450 2.540 2.511
O5 -0.601 0.446 -3.795
Cl6 3.344 -1.958 -2.053
H7 -1.164 -1.177 -4.395
F8 -2.272 -1.132 4.064
C9 0.716 0.120 -1.623
H10 1.453 1.934 -1.026

Bonds of each atom but hydrogen, with their lengths:
O1: C3 2.551, C9 2.675
F2: C3 2.517
C3: O1 2.551, F2 2.517, F4 2.522, F8 2.485
F4: C3 2.522
O5: H7 1.820, C9 2.561
Cl6: C9 3.378
F8: C3 2.485
C9: O1 2.675, O5 2.561, Cl6 3.378, H10 2.047

SMILES: O[C@H](Cl)OC(F)(F)F

Atoms in the order of the SMILES: O5, C9, Cl6, O1, C3, F8, F4, F2